**Calculated tautomeric equilibria (gas phase, 298.15 K, ±0.5 kcal/mol)**

| tautomer A | tautomer B | ΔH (A to B) (kcal/mol) | ΔG (A to B) (kcal/mol) |
| --- | --- | --- | --- |
| CP(C)c1cc(Br)nnc1NN | CP(C)C1=C(N=N)NNC(Br)=C1 | 33.2 | 33.5 |
| CP(C)c1cc(Br)nnc1NN | CP(C)c1cc(Br)n[nH]c1=NN | 4.5 | 4.3 |